Computed conformers (gas phase, atoms numbered as in the SMILES, hydrogens last, ±0.1 kcal/mol)

CC(=O)C#CC[S@@](C)=O:

conformer  shape             ΔE (kcal/mol)
1          C5-C6-S7-C8 64°   0.00
2          C5-C6-S7-C8 66°   0.04
3          C5-C6-S7-C8 67°   0.64
4          C5-C6-S7-C8 -57°  0.69
5          C5-C6-S7-C8 -58°  0.72

CC(=O)C#CCc1ccc(F)cc1:

conformer  shape              ΔE (kcal/mol)
1          C5-C6-C7-C8 159°   0.00
2          C5-C6-C7-C8 -155°  0.10
3          C5-C6-C7-C8 89°    0.51
4          C5-C6-C7-C8 85°    0.66

CC(=O)C#CCc1ccc(N)cc1:

conformer  shape                                  ΔE (kcal/mol)
1          C5-C6-C7-C8 41°; C9-C10-N11-H21 -155°  0.00
2          C5-C6-C7-C8 80°; C9-C10-N11-H21 156°   0.22
3          C5-C6-C7-C8 81°; C9-C10-N11-H21 27°    0.34
4          C5-C6-C7-C8 -86°; C9-C10-N11-H21 -27°  0.35
5          C5-C6-C7-C8 -96°; C9-C10-N11-H21 27°   0.37

CC(=O)CC#C[C@@H]1CO1:

conformer  shape             ΔE (kcal/mol)
1          C1-C2-C4-C5 36°   0.00
2          C1-C2-C4-C5 -38°  0.14
3          C1-C2-C4-C5 -46°  0.15
4          C1-C2-C4-C5 -33°  0.20
5          C1-C2-C4-C5 178°  1.14

CC(=O)CC#CCC1CCC1:

conformer  shape                              ΔE (kcal/mol)
1          C1-C2-C4-C5 35°; C6-C7-C8-C9 52°   0.00
2          C1-C2-C4-C5 39°; C6-C7-C8-C9 65°   0.39
3          C1-C2-C4-C5 -38°; C6-C7-C8-C9 54°  0.52
4          C1-C2-C4-C5 39°; C6-C7-C8-C9 -67°  0.69
5          C1-C2-C4-C5 41°; C6-C7-C8-C9 -65°  0.69

CC(=O)CC#CCCN:

conformer  shape                                                   ΔE (kcal/mol)
1          C1-C2-C4-C5 -178°; C6-C7-C8-N9 -56°; C7-C8-N9-H19 57°   0.00
2          C1-C2-C4-C5 -41°; C6-C7-C8-N9 -63°; C7-C8-N9-H19 -179°  0.29
3          C1-C2-C4-C5 -42°; C6-C7-C8-N9 -60°; C7-C8-N9-H19 54°    0.34
4          C1-C2-C4-C5 38°; C6-C7-C8-N9 -60°; C7-C8-N9-H19 55°     0.35
5          C1-C2-C4-C5 40°; C6-C7-C8-N9 -60°; C7-C8-N9-H19 -61°    0.38